Calculated isomers (isolated molecules, 298.15 K)

C7H6F3NO (±0.9 kJ/mol):

isomer: enthalpy above the lowest of these (kJ/mol)
N#C[C@@H]1CC[C@H](C(F)(F)F)C1=O: 3.3
N#C[C@@H]1CC[C@@H](C(F)(F)F)C1=O: 0.0

C9H7FO3 (±2 kJ/mol):

O=C(O)[C@@H]1O[C@H]1c1ccc(F)cc1: 115.0
O=C(CF)C(=O)Oc1ccccc1: 106.1
O=CCOC(=O)c1cccc(F)c1: 67.3
O=Cc1cccc(C(=O)OCF)c1: 39.9
O=C(O)C(=O)Cc1ccc(F)cc1: 23.0
O=C(O)c1cccc(C(=O)CF)c1: 12.3
O=C(O)CC(=O)c1cccc(F)c1: 3.8
O=C(O)CC(=O)c1ccc(F)cc1: 0.0

C7H12N2O2 (±0.9 kJ/mol):

CN(C)[C@@H](C=O)/C=C/C(N)=O: 0.3
CN(C)[C@@H](C=O)/C=C\C(N)=O: 0.0

C8H15NO (±1.9 kJ/mol):

CN(C)C1=C[C@@H](CCO)C1: 256.2
CO/C(C)=N/CC1CCC1: 199.5
CC(C)[C@@H](CO)CCC#N: 100.9
N[C@@H]1CC[C@@H]2CCCO[C@@H]21: 90.6
CC[C@@H]1CCC[C@H]1C(N)=O: 0.0